## Geometry (computed, isolated molecules, Å, at the energy minimum)

### NN[C@H]1CC[C@]2(C(=O)OCCl)CC[C@H]12, C9H15ClN2O2

Rotational constants (GHz): 1.303, 0.316, 0.295

29
NN[C@H]1CC[C@]2(C(=O)OCCl)CC[C@H]12 C9H15ClN2O2
N -2.1577 1.4242 2.7053
N -1.0045 0.7957 2.1442
C -1.4007 -0.2739 1.2326
C -1.9746 0.3367 -0.0463
C -0.7381 0.8398 -0.7964
C 0.3129 -0.2419 -0.5259
C 1.7233 0.2410 -0.5562
O 2.5632 0.0734 0.2846
O 1.9748 0.8945 -1.7329
C 3.3099 1.2581 -1.9425
Cl 4.2359 -0.0981 -2.6348
C 0.1143 -1.5553 -1.3419
C -0.3800 -2.2716 -0.0635
C -0.1406 -0.9864 0.7626
H -2.4781 0.9310 3.5321
H -1.8961 2.3592 2.9824
H -0.4192 0.4028 2.8730
H -2.1076 -0.9702 1.7037
H -2.4845 -0.4384 -0.6225
H -2.6937 1.1207 0.1769
H -0.9056 0.9851 -1.8623
H -0.4124 1.7867 -0.3673
H 3.7952 1.5322 -1.0135
H 3.3112 2.0554 -2.6733
H 1.0377 -1.9593 -1.7526
H -0.6133 -1.4598 -2.1459
H 0.2308 -3.1180 0.2397
H -1.4220 -2.5871 -0.0965
H 0.6195 -1.0766 1.5372

### NN[C@H]1CC[C@@]2(C(=O)OCCl)CC[C@H]12, C9H15ClN2O2

Rotational constants (GHz): 0.704, 0.543, 0.392

29
NN[C@H]1CC[C@@]2(C(=O)OCCl)CC[C@H]12 C9H15ClN2O2
N 3.4531 0.9759 0.4180
N 2.1451 1.4414 0.7535
C 1.0832 0.5675 0.2844
C 1.0130 -0.7561 1.1264
C -0.4978 -1.0838 1.4180
C -1.2176 -0.1249 0.4695
C -1.2817 -0.6540 -0.9473
O -1.9675 -0.2249 -1.8357
O -0.4607 -1.7352 -1.1359
C -0.3867 -2.2084 -2.4509
Cl 0.8235 -1.2930 -3.3874
C -2.3880 0.9015 0.6307
C -1.4370 1.9941 0.0397
C -0.3001 1.0983 0.5839
H 3.4321 0.4761 -0.4688
H 3.7266 0.3090 1.1269
H 2.0516 2.3469 0.3132
H 1.2049 0.3282 -0.7817
H 1.4896 -1.5810 0.6033
H 1.5521 -0.5847 2.0582
H -0.7518 -0.8199 2.4435
H -0.7206 -2.1368 1.2689
H -0.0444 -3.2331 -2.3986
H -1.3342 -2.1013 -2.9650
H -2.5969 1.0845 1.6828
H -3.3004 0.6856 0.0841
H -1.5047 2.9974 0.4506
H -1.5036 2.0215 -1.0433
H -0.2812 1.3092 1.6591